**Computed reaction energies (isolated molecules, 298.15 K, ±0.03 eV)**

reaction	type	ΔH (eV)
O=[N+]([O-])c1ccc(CF)[nH]1 + ClCl = O=[N+]([O-])c1ccc(C(F)Cl)[nH]1 + Cl	chlorination of a saturated carbon	-1.262
C=Cc1cncc(C(C)(C)C)c1 + C=CC=C = CC(C)(C)c1cncc(C2CC=CCC2)c1	Diels-Alder reaction with 1,3-butadiene	-1.641
C#Cc1ncsn1 + [H][H] = C=Cc1ncsn1	hydrogenation of the C#C bond to C=C	-2.033